**Calculated bonds broken and formed (gas phase, 298.15 K, bond dissociation enthalpies in kcal/mol, from a machine-learned potential, ±0.6 kcal/mol)**

CCC1CCCC(C(N)=O)N1 + hydrogen peroxide (OO) → NC(=O)C1CCCC(CO)N1 + methanol (CO)
Broken: C-C in CCC1CCCC(C(N)=O)N1 90.0, O-O in hydrogen peroxide (OO) 50.1
Formed: C-O in NC(=O)C1CCCC(CO)N1 95.7, C-O in methanol (CO) 91.8
ΔH = 140.1 - 187.5 = -47.4 kcal/mol